**Calculated bond dissociation enthalpies of CN(C=CCO)CC(F)F (isolated molecules, 298.15 K, from a machine-learned potential, ±2 kJ/mol)**

{"bond": "C-N", "radicals_formed": "[CH3] + OCC=C[N]CC(F)F", "bond_dissociation_enthalpy_kj_per_mol": 294}
{"bond": "C-N", "radicals_formed": "C[N]CC(F)F + [CH]=CCO", "bond_dissociation_enthalpy_kj_per_mol": 402}
{"bond": "C-C", "radicals_formed": "[CH]=CN(C)CC(F)F + [CH2]O", "bond_dissociation_enthalpy_kj_per_mol": 415}
{"bond": "C-O", "radicals_formed": "[CH2]C=CN(C)CC(F)F + [OH]", "bond_dissociation_enthalpy_kj_per_mol": 328}
{"bond": "C-N", "radicals_formed": "C[N]C=CCO + [CH2]C(F)F", "bond_dissociation_enthalpy_kj_per_mol": 296}
{"bond": "C-C", "radicals_formed": "[CH2]N(C)C=CCO + F[CH]F", "bond_dissociation_enthalpy_kj_per_mol": 355}
{"bond": "C-F", "radicals_formed": "CN(C=CCO)C[CH]F + [F]", "bond_dissociation_enthalpy_kj_per_mol": 505}
{"bond": "C-H", "radicals_formed": "[CH2]N(C=CCO)CC(F)F + [H]", "bond_dissociation_enthalpy_kj_per_mol": 384}
{"bond": "C-H", "radicals_formed": "CN([C]=CCO)CC(F)F + [H]", "bond_dissociation_enthalpy_kj_per_mol": 448}
{"bond": "C-H", "radicals_formed": "CN(C=[C]CO)CC(F)F + [H]", "bond_dissociation_enthalpy_kj_per_mol": 465}
{"bond": "C-H", "radicals_formed": "CN(C=C[CH]O)CC(F)F + [H]", "bond_dissociation_enthalpy_kj_per_mol": 336}
{"bond": "O-H", "radicals_formed": "CN(C=CC[O])CC(F)F + [H]", "bond_dissociation_enthalpy_kj_per_mol": 442}
{"bond": "C-H", "radicals_formed": "CN([CH]C(F)F)C=CCO + [H]", "bond_dissociation_enthalpy_kj_per_mol": 379}
{"bond": "C-H", "radicals_formed": "CN(C=CCO)C[C](F)F + [H]", "bond_dissociation_enthalpy_kj_per_mol": 423}